**Bonds broken and formed (computed, gas phase, 298.15 K, bond dissociation enthalpies in kcal/mol, machine-learned potential, ±0.5 kcal/mol)**

COC1CCNC(=O)C1 + ammonia, N → COC1CCN(N)C(=O)C1 + hydrogen, [H][H]
Broken: N-H in COC1CCNC(=O)C1 107.2, N-H in ammonia, N 107.2
Formed: N-N in COC1CCN(N)C(=O)C1 75.0, H-H in hydrogen, [H][H] 104.1
ΔH = 214.4 - 179.1 = 35.3 kcal/mol

CON1CCC(C(=O)O)CC1=O + water, O → O=C(O)C1CCN(O)C(=O)C1 + methanol, CO
Broken: N-O in CON1CCC(C(=O)O)CC1=O 60.4, O-H in water, O 118.6
Formed: N-O in O=C(O)C1CCN(O)C(=O)C1 72.0, O-H in methanol, CO 104.7
ΔH = 179.0 - 176.7 = 2.3 kcal/mol